# Computed conformers (gas phase, atoms numbered as in the SMILES, hydrogens last, machine-learned potential, ±0.4 kJ/mol)

## C=C(C)C(=C)CO/C=C\C(F)F

conformer: shape | energy above the lowest (kJ/mol)
1: C1-C2-C4-C5 -178°; C2-C4-C6-O7 62°; C4-C6-O7-C8 67°; C6-O7-C8-C9 -158°; C8-C9-C10-F11 -113° | 0.0
2: C1-C2-C4-C5 -179°; C2-C4-C6-O7 63°; C4-C6-O7-C8 65°; C6-O7-C8-C9 -165°; C8-C9-C10-F11 -117° | 0.1
3: C1-C2-C4-C5 -180°; C2-C4-C6-O7 63°; C4-C6-O7-C8 66°; C6-O7-C8-C9 -169°; C8-C9-C10-F11 -115° | 0.1
4: C1-C2-C4-C5 -180°; C2-C4-C6-O7 67°; C4-C6-O7-C8 -176°; C6-O7-C8-C9 167°; C8-C9-C10-F11 123° | 4.2
5: C1-C2-C4-C5 179°; C2-C4-C6-O7 -179°; C4-C6-O7-C8 -179°; C6-O7-C8-C9 -171°; C8-C9-C10-F11 -123° | 4.3

## CCC(=O)/C=C/Cl

1: C1-C2-C3-O4 1°; C2-C3-C5-C6 -178° | 0.0
2: C1-C2-C3-O4 0°; C2-C3-C5-C6 0° | 1.2
3: C1-C2-C3-O4 94°; C2-C3-C5-C6 -3° | 5.6

14
CCC(=O)/C=C/Cl conformer 1, 0.0 kJ/mol
C -0.4834 2.0225 1.0045
C 0.4318 0.9446 0.4585
C -0.3131 -0.2392 -0.1084
O -1.5254 -0.2962 -0.1310
C 0.5372 -1.3373 -0.6446
C -0.0371 -2.4035 -1.1982
Cl 0.8548 -3.7152 -1.8478
H 0.0976 2.8548 1.3961
H -1.1459 2.3956 0.2268
H -1.1089 1.6285 1.8023
H 1.1112 0.5664 1.2278
H 1.0782 1.3316 -0.3348
H 1.6132 -1.2511 -0.5801
H -1.1100 -2.5014 -1.2711

14
CCC(=O)/C=C/Cl conformer 2, 1.2 kJ/mol
C -2.1550 0.4433 0.0879
C -0.7737 -0.1678 0.2369
C 0.2983 0.6492 -0.4510
O 0.0352 1.6763 -1.0445
C 1.7065 0.1888 -0.4026
C 2.0883 -0.9265 0.2193
Cl 3.7228 -1.4500 0.2666
H -2.1843 1.4406 0.5200
H -2.4253 0.5344 -0.9613
H -2.8977 -0.1754 0.5875
H -0.7477 -1.1789 -0.1768
H -0.5020 -0.2657 1.2909
H 2.4226 0.8192 -0.9116
H 1.4120 -1.5876 0.7386

14
CCC(=O)/C=C/Cl conformer 3, 5.6 kJ/mol
C 0.4079 0.6616 -1.5983
C -0.8229 0.4249 -0.7212
C -0.5114 0.7369 0.7241
O -0.7412 1.8367 1.1898
C 0.1329 -0.2832 1.5842
C 0.4234 -1.5178 1.1723
Cl 1.1834 -2.6761 2.1867
H 0.1749 0.4661 -2.6429
H 1.2353 0.0154 -1.3076
H 0.7392 1.6945 -1.5096
H -1.1771 -0.6004 -0.8299
H -1.6274 1.0940 -1.0186
H 0.3699 0.0370 2.5895
H 0.2131 -1.8896 0.1816

## CCC(=O)/C=C\Cl

1: C1-C2-C3-O4 0°; C2-C3-C5-C6 -1° | 0.0
2: C1-C2-C3-O4 -3°; C2-C3-C5-C6 174° | 4.3
3: C1-C2-C3-O4 102°; C2-C3-C5-C6 -10° | 4.8
4: C1-C2-C3-O4 106°; C2-C3-C5-C6 175° | 9.0

14
CCC(=O)/C=C\Cl conformer 1, 0.0 kJ/mol
C -1.5111 1.5809 -0.2702
C -0.5190 0.5848 0.3005
C 0.1444 -0.2430 -0.7715
O -0.1238 -0.0895 -1.9481
C 1.1522 -1.2827 -0.4342
C 1.6628 -1.6838 0.7330
Cl 1.2884 -1.0830 2.3001
H -1.0224 2.2630 -0.9620
H -1.9629 2.1617 0.5316
H -2.3004 1.0720 -0.8188
H 0.2634 1.0845 0.8756
H -0.9989 -0.0977 1.0055
H 1.5277 -1.7956 -1.3107
H 2.3995 -2.4715 0.7691

14
CCC(=O)/C=C\Cl conformer 2, 4.3 kJ/mol
C 2.2434 -0.1541 -0.4718
C 0.7662 -0.3052 -0.7758
C -0.1211 0.1593 0.3583
O 0.3315 0.5597 1.4096
C -1.5785 0.0836 0.0823
C -2.5787 0.3127 0.9385
Cl -2.4204 0.7519 2.5820
H 2.5114 -0.7129 0.4216
H 2.4925 0.8888 -0.2886
H 2.8455 -0.5147 -1.3033
H 0.4816 0.2547 -1.6709
H 0.5054 -1.3464 -0.9872
H -1.8705 -0.1990 -0.9214
H -3.6081 0.2216 0.6267

14
CCC(=O)/C=C\Cl conformer 3, 4.8 kJ/mol
C 1.5152 -0.2881 0.8172
C 0.0654 -0.7616 0.9343
C -0.5464 -0.9240 -0.4321
O -0.6724 -2.0262 -0.9335
C -0.9693 0.2428 -1.2531
C -1.0926 1.5434 -0.9736
Cl -0.7520 2.3390 0.5128
H 1.9551 -0.1678 1.8049
H 2.1070 -1.0172 0.2661
H 1.5811 0.6686 0.3013
H -0.5134 -0.0575 1.5283
H 0.0248 -1.7397 1.4086
H -1.2544 -0.0443 -2.2575
H -1.4481 2.2327 -1.7239

14
CCC(=O)/C=C\Cl conformer 4, 9.0 kJ/mol
C -0.0604 1.5883 1.1188
C -0.9495 0.9934 0.0265
C -0.6838 -0.4855 -0.1328
O -1.4610 -1.3240 0.2746
C 0.6036 -0.8316 -0.7892
C 1.1248 -2.0504 -0.9607
Cl 0.4318 -3.5262 -0.4515
H 0.9965 1.4586 0.8882
H -0.2518 2.6537 1.2290
H -0.2584 1.1052 2.0741
H -0.7586 1.4973 -0.9232
H -2.0004 1.1135 0.2790
H 1.1936 -0.0096 -1.1747
H 2.0737 -2.1827 -1.4580

## C=Cc1ccc2cc(C#N)oc2c1

1: C1-C2-C3-C4 -1° | 0.0
2: C1-C2-C3-C4 -179° | 0.8

## CC(C)(C)[C@@H]1CN1

1: C1-C2-C5-C6 26° | 0.0
2: C1-C2-C5-C6 -90° | 6.1

## CP(C)c1c(F)nnc2c(Cl)nnnc12

1: C1-P2-C4-C5 127° | 0.0
2: C1-P2-C4-C5 129° | 6.1
3: C1-P2-C4-C5 51° | 10.0